## Enthalpies of isomers (computed, isolated molecules, 298.15 K)

### C17H20N4O (±4 kJ/mol)

{"isomer": "O=C(Nc1ccc[nH]1)[C@@H]1C[C@H]2CCc3ccncc3C[C@@H]2N1", "enthalpy_above_the_lowest_of_these_kj_per_mol": 0.0}
{"isomer": "C[C@@H](N)[C@@H](C)c1ccncc1C(=O)N1CCc2ncccc21", "enthalpy_above_the_lowest_of_these_kj_per_mol": 27.6}
{"isomer": "NC1(C(=O)c2ncc3ccc4c(c3n2)CCNC4)CCCC1", "enthalpy_above_the_lowest_of_these_kj_per_mol": 46.0}
{"isomer": "O=C(Cc1cnc2cccnc2n1)[C@@H]1CC[C@H]2CCC[C@@H]2N1", "enthalpy_above_the_lowest_of_these_kj_per_mol": 62.9}
{"isomer": "C[C@@H]1[C@@H]2CCN[C@@H]2C[C@@H]1C(=O)Nc1cccc2nnccc12", "enthalpy_above_the_lowest_of_these_kj_per_mol": 85.9}
{"isomer": "O[C@@H]1CCc2ncnc(C[C@@H]3CCc4nnccc4C3)c2C1", "enthalpy_above_the_lowest_of_these_kj_per_mol": 89.5}
{"isomer": "Cc1ncc([C@@H](C)[C@@H]2CC[C@H]2NC(=O)c2ccccc2)nn1", "enthalpy_above_the_lowest_of_these_kj_per_mol": 145.8}
{"isomer": "Oc1cccc(/N=C/[C@@H]2CCC[C@H]2NCc2cccnn2)c1", "enthalpy_above_the_lowest_of_these_kj_per_mol": 203.5}
{"isomer": "C(=C\\[C@@H]1CCCc2nonc2N1)/[C@H]1CCc2cnccc2C1", "enthalpy_above_the_lowest_of_these_kj_per_mol": 284.8}
{"isomer": "N#Cc1n[nH]nc1C#CCC(=O)[C@@H]1CCC[C@@H]2CCC[C@H]2C1", "enthalpy_above_the_lowest_of_these_kj_per_mol": 311.9}
{"isomer": "C#Cc1cc(CN)c(O)c([C@@H](N)N(C)c2cccn2C=C)c1", "enthalpy_above_the_lowest_of_these_kj_per_mol": 317.4}
{"isomer": "C#CN(C)[C@@](O)(c1ncc[nH]1)c1ccncc1CC1CCC1", "enthalpy_above_the_lowest_of_these_kj_per_mol": 343.9}

### C7H11NO3 (±0.9 kJ/mol)

{"isomer": "CC(=O)N/C(C)=C\\CC(=O)O", "enthalpy_above_the_lowest_of_these_kj_per_mol": 0.0}
{"isomer": "CC(=O)N/C(C)=C/CC(=O)O", "enthalpy_above_the_lowest_of_these_kj_per_mol": 15.1}

### C9H17FN2 (±2 kJ/mol)

{"isomer": "CC(C)[C@@]12CCN[C@@H]1CN[C@H]2F", "enthalpy_above_the_lowest_of_these_kj_per_mol": 0.0}
{"isomer": "C[C@@]12CCN[C@@H](F)C[C@H]1CCN2", "enthalpy_above_the_lowest_of_these_kj_per_mol": 8.9}

### C10H16O2 (±0.9 kJ/mol)

{"isomer": "COC(=O)[C@@H]1C[C@H]2CCC[C@@H]1C2", "enthalpy_above_the_lowest_of_these_kj_per_mol": 0.0}
{"isomer": "COC(=O)[C@@H]1C[C@@H]2CCC[C@H]1C2", "enthalpy_above_the_lowest_of_these_kj_per_mol": 2.7}